**Conformers, computed (isolated molecules, atoms numbered as in the SMILES, hydrogens last, from a machine-learned potential, ±0.1 kcal/mol)**

**OCSCF**

{"conformer": "1", "shape": "H6-O1-C2-S3 -59°; O1-C2-S3-C4 -65°; C2-S3-C4-F5 -75°", "energy_above_the_lowest_kcal_per_mol": 0.00}
{"conformer": "2", "shape": "H6-O1-C2-S3 94°; O1-C2-S3-C4 -62°; C2-S3-C4-F5 -66°", "energy_above_the_lowest_kcal_per_mol": 2.27}
{"conformer": "3", "shape": "H6-O1-C2-S3 -163°; O1-C2-S3-C4 67°; C2-S3-C4-F5 72°", "energy_above_the_lowest_kcal_per_mol": 2.40}
{"conformer": "4", "shape": "H6-O1-C2-S3 56°; O1-C2-S3-C4 66°; C2-S3-C4-F5 178°", "energy_above_the_lowest_kcal_per_mol": 4.25}
{"conformer": "5", "shape": "H6-O1-C2-S3 178°; O1-C2-S3-C4 -75°; C2-S3-C4-F5 84°", "energy_above_the_lowest_kcal_per_mol": 4.55}

**OCSCO**

{"conformer": "1", "shape": "H6-O1-C2-S3 56°; O1-C2-S3-C4 -72°; C2-S3-C4-O5 64°; S3-C4-O5-H11 59°; hydrogen bond O1-H···O5 2.12 Å", "energy_above_the_lowest_kcal_per_mol": 0.00}
{"conformer": "2", "shape": "H6-O1-C2-S3 57°; O1-C2-S3-C4 69°; C2-S3-C4-O5 69°; S3-C4-O5-H11 57°", "energy_above_the_lowest_kcal_per_mol": 0.71}
{"conformer": "3", "shape": "H6-O1-C2-S3 175°; O1-C2-S3-C4 -62°; C2-S3-C4-O5 78°; S3-C4-O5-H11 -51°; hydrogen bond O5-H···O1 2.09 Å", "energy_above_the_lowest_kcal_per_mol": 2.35}
{"conformer": "4", "shape": "H6-O1-C2-S3 57°; O1-C2-S3-C4 54°; C2-S3-C4-O5 49°; S3-C4-O5-H11 -83°", "energy_above_the_lowest_kcal_per_mol": 2.38}
{"conformer": "5", "shape": "H6-O1-C2-S3 155°; O1-C2-S3-C4 -70°; C2-S3-C4-O5 -65°; S3-C4-O5-H11 -56°", "energy_above_the_lowest_kcal_per_mol": 3.11}

**OCSC[SiH3]**

{"conformer": "1", "shape": "H6-O1-C2-S3 -55°; O1-C2-S3-C4 -65°; C2-S3-C4-Si5 168°", "energy_above_the_lowest_kcal_per_mol": 0.00}
{"conformer": "2", "shape": "H6-O1-C2-S3 55°; O1-C2-S3-C4 65°; C2-S3-C4-Si5 83°", "energy_above_the_lowest_kcal_per_mol": 0.11}
{"conformer": "3", "shape": "H6-O1-C2-S3 52°; O1-C2-S3-C4 61°; C2-S3-C4-Si5 -108°", "energy_above_the_lowest_kcal_per_mol": 1.04}
{"conformer": "4", "shape": "H6-O1-C2-S3 165°; O1-C2-S3-C4 -66°; C2-S3-C4-Si5 179°", "energy_above_the_lowest_kcal_per_mol": 2.94}
{"conformer": "5", "shape": "H6-O1-C2-S3 -165°; O1-C2-S3-C4 66°; C2-S3-C4-Si5 80°", "energy_above_the_lowest_kcal_per_mol": 3.04}

**OCSCc1ccccc1**

{"conformer": "1", "shape": "H11-O1-C2-S3 -54°; O1-C2-S3-C4 -63°; C2-S3-C4-C5 -61°; S3-C4-C5-C6 102°", "energy_above_the_lowest_kcal_per_mol": 0.00}
{"conformer": "2", "shape": "H11-O1-C2-S3 -55°; O1-C2-S3-C4 -66°; C2-S3-C4-C5 177°; S3-C4-C5-C6 88°", "energy_above_the_lowest_kcal_per_mol": 1.69}
{"conformer": "3", "shape": "H11-O1-C2-S3 -88°; O1-C2-S3-C4 60°; C2-S3-C4-C5 48°; S3-C4-C5-C6 -118°", "energy_above_the_lowest_kcal_per_mol": 2.06}
{"conformer": "4", "shape": "H11-O1-C2-S3 -45°; O1-C2-S3-C4 -63°; C2-S3-C4-C5 87°; S3-C4-C5-C6 75°", "energy_above_the_lowest_kcal_per_mol": 2.21}
{"conformer": "5", "shape": "H11-O1-C2-S3 -169°; O1-C2-S3-C4 64°; C2-S3-C4-C5 58°; S3-C4-C5-C6 72°", "energy_above_the_lowest_kcal_per_mol": 2.75}

**OCSCc1ccco1**

{"conformer": "1", "shape": "H10-O1-C2-S3 -56°; O1-C2-S3-C4 -63°; C2-S3-C4-C5 -67°; S3-C4-C5-C6 101°", "energy_above_the_lowest_kcal_per_mol": 0.00}
{"conformer": "2", "shape": "H10-O1-C2-S3 60°; O1-C2-S3-C4 -83°; C2-S3-C4-C5 82°; S3-C4-C5-C6 108°", "energy_above_the_lowest_kcal_per_mol": 0.58}
{"conformer": "3", "shape": "H10-O1-C2-S3 -84°; O1-C2-S3-C4 58°; C2-S3-C4-C5 50°; S3-C4-C5-C6 90°", "energy_above_the_lowest_kcal_per_mol": 1.17}
{"conformer": "4", "shape": "H10-O1-C2-S3 46°; O1-C2-S3-C4 60°; C2-S3-C4-C5 -93°; S3-C4-C5-C6 100°", "energy_above_the_lowest_kcal_per_mol": 1.82}
{"conformer": "5", "shape": "H10-O1-C2-S3 87°; O1-C2-S3-C4 -61°; C2-S3-C4-C5 -43°; S3-C4-C5-C6 114°", "energy_above_the_lowest_kcal_per_mol": 2.18}

**SCSCBr**

{"conformer": "1", "shape": "H6-S1-C2-S3 -60°; S1-C2-S3-C4 -60°; C2-S3-C4-Br5 -67°", "energy_above_the_lowest_kcal_per_mol": 0.00}
{"conformer": "2", "shape": "H6-S1-C2-S3 -88°; S1-C2-S3-C4 54°; C2-S3-C4-Br5 61°", "energy_above_the_lowest_kcal_per_mol": 0.50}
{"conformer": "3", "shape": "H6-S1-C2-S3 66°; S1-C2-S3-C4 -177°; C2-S3-C4-Br5 -68°", "energy_above_the_lowest_kcal_per_mol": 2.03}
{"conformer": "4", "shape": "H6-S1-C2-S3 68°; S1-C2-S3-C4 -176°; C2-S3-C4-Br5 69°", "energy_above_the_lowest_kcal_per_mol": 2.03}